Computed bond strengths of CC(=O)C1CSCC(C(N)=O)C1 (isolated molecules, 298.15 K, machine-learned potential, ±0.5 kcal/mol)

bond: radicals formed, bond dissociation enthalpy (kcal/mol)
C-C: acetyl radical (C[C]=O) + NC(=O)C1C[CH]CSC1, 81.2
C-C: methyl radical ([CH3]) + NC(=O)C1CSCC([C]=O)C1, 84.2
C-C: CC(=O)C1C[CH]CSC1 + N[C]=O, 85.3
C-H: CC(=O)[C]1CSCC(C(N)=O)C1 + hydrogen atom ([H]), 87.6
C-H: CC(=O)C1CSC[C](C(N)=O)C1 + hydrogen atom ([H]), 88.8
C-H: CC(=O)C1[CH]SCC(C(N)=O)C1 + hydrogen atom ([H]), 91.5
C-H: CC(=O)C1CS[CH]C(C(N)=O)C1 + hydrogen atom ([H]), 94.4
C-H: [CH2]C(=O)C1CSCC(C(N)=O)C1 + hydrogen atom ([H]), 95.8
C-N: CC(=O)C1CSCC([C]=O)C1 + amino radical ([NH2]), 99.0
C-H: CC(=O)C1[CH]C(C(N)=O)CSC1 + hydrogen atom ([H]), 99.8
N-H: CC(=O)C1CSCC(C([NH])=O)C1 + hydrogen atom ([H]), 112.3